Computed deprotonation enthalpy by substituent (gas phase, 298.15 K, ±2 kJ/mol)

substituent	molecule	product	deprotonation enthalpy (kJ/mol)
nitro	CC(=O)C(O)C(=O)OC[N+](=O)[O-]	CC(=O)C(O)C(=O)O[CH-][N+](=O)[O-]	1427
formyl	CC(=O)C(O)C(=O)OCC=O	CC(=O)C(O)C(=O)O[CH-]C=O	1437
acetyl	CC(=O)COC(=O)C(O)C(C)=O	CC(=O)[CH-]OC(=O)C(O)C(C)=O	1467
methylsulfonyl	CC(=O)C(O)C(=O)OCS(C)(=O)=O	CC(=O)C(O)C(=O)O[CH-]S(C)(=O)=O	1481
carboxy	CC(=O)C(O)C(=O)OCC(=O)O	CC(=O)C(O)C(=O)O[CH-]C(=O)O	1483
cyano	CC(=O)C(O)C(=O)OCC#N	CC(=O)C(O)C(=O)O[CH-]C#N	1485
methoxycarbonyl	COC(=O)COC(=O)C(O)C(C)=O	COC(=O)[CH-]OC(=O)C(O)C(C)=O	1495
carbamoyl	CC(=O)C(O)C(=O)OCC(N)=O	CC(=O)C(O)C(=O)O[CH-]C(N)=O	1503